**Reaction thermochemistry (computed, gas phase, 298.15 K, ±1.8 to 4 kJ/mol)**

reaction	type	heat of reaction (kJ/mol)	ΔG (kJ/mol)
N#CC=COC(F)(F)F + hydrogen, [H][H] ⇌ N#CCCOC(F)(F)F	hydrogenation of the C=C bond	-123	-86
N#CC=COC(F)(F)F + hydrogen chloride, Cl ⇌ N#CCC(Cl)OC(F)(F)F	addition of hydrogen chloride to the C=C bond	-52	-4
N#CC=COC(F)(F)F + hydrogen chloride, Cl ⇌ N#CC(Cl)COC(F)(F)F	addition of hydrogen chloride to the C=C bond	-29	18
N#CC=COC(F)(F)F + hydrogen bromide, Br ⇌ N#CCC(Br)OC(F)(F)F	addition of hydrogen bromide to the C=C bond	-56	-8
N#CC=COC(F)(F)F + bromine, BrBr ⇌ N#CC(Br)C(Br)OC(F)(F)F	addition of bromine to the C=C bond	-72	-21
N#CC=COC(F)(F)F + 1,3-butadiene, C=CC=C ⇌ N#CC1CC=CCC1OC(F)(F)F	Diels-Alder reaction with 1,3-butadiene	-176	-111
N#CC=COC(F)(F)F + water, O ⇌ NC(=O)C=COC(F)(F)F	addition of water to the C≡N bond	-83	-38
N#CC=COC(F)(F)F + water, O ⇌ N#CC(O)COC(F)(F)F	addition of water to the C=C bond	-25	24
ON=CCCCl + methane, C ⇌ C=NO + CCCCl	exchange of groups with methane	26	19
ON=CCCCl + chlorine, ClCl ⇌ ON=CCC(Cl)Cl + hydrogen chloride, Cl	chlorination of a saturated carbon	-112	-109
ON=CCCCl ⇌ C=CC=NO + hydrogen chloride, Cl	loss of hydrogen chloride	47	5
ON=CCCCl + hydrogen, [H][H] ⇌ ONCCCCl	hydrogenation of the C=N bond	-63	-26
ON=CCCCl + chlorine, ClCl ⇌ ON=CC(Cl)CCl + hydrogen chloride, Cl	chlorination of a saturated carbon	-116	-114
ON=CCCCl + methane, C ⇌ CC=NO + chloroethane, CCCl	exchange of groups with methane	6	-2
ON=CCCCl + water, O ⇌ OCCC=NO + hydrogen chloride, Cl	exchange of chlorine for hydroxyl	18	22
CS(=O)(=O)c1cccc2cc(O)[nH]c12 + chlorine, ClCl ⇌ CS(=O)(=O)c1cc(Cl)cc2cc(O)[nH]c12 + hydrogen chloride, Cl	chlorination of the aromatic ring	-119	-117
CS(=O)(=O)c1cccc2cc(O)[nH]c12 + chlorine, ClCl ⇌ CS(=O)(=O)c1c(Cl)ccc2cc(O)[nH]c12 + hydrogen chloride, Cl	chlorination of the aromatic ring	-106	-103
CS(=O)(=O)c1cccc2cc(O)[nH]c12 + nitric acid, O[N+](=O)[O-] ⇌ CS(=O)(=O)c1ccc([N+](=O)[O-])c2cc(O)[nH]c12 + water, O	nitration of the aromatic ring with nitric acid	-126	-120
CS(=O)(=O)c1cccc2cc(O)[nH]c12 + nitric acid, O[N+](=O)[O-] ⇌ CS(=O)(=O)c1cc([N+](=O)[O-])cc2cc(O)[nH]c12 + water, O	nitration of the aromatic ring with nitric acid	-127	-121
CS(=O)(=O)c1cccc2cc(O)[nH]c12 + chlorine, ClCl ⇌ O=S(=O)(CCl)c1cccc2cc(O)[nH]c12 + hydrogen chloride, Cl	chlorination of a saturated carbon	-98	-95
CC(C)(C)c1ccc2cccc(O)c2c1 + nitric acid, O[N+](=O)[O-] ⇌ CC(C)(C)c1cc([N+](=O)[O-])c2cccc(O)c2c1 + water, O	nitration of the aromatic ring with nitric acid	-116	-110
CC(C)(C)c1ccc2cccc(O)c2c1 + chlorine, ClCl ⇌ CC(C)(C)c1cc(Cl)c2cccc(O)c2c1 + hydrogen chloride, Cl	chlorination of the aromatic ring	-124	-121
CC(C)(C)c1ccc2cccc(O)c2c1 + nitric acid, O[N+](=O)[O-] ⇌ CC(C)(C)c1ccc2cc([N+](=O)[O-])cc(O)c2c1 + water, O	nitration of the aromatic ring with nitric acid	-131	-125
CC(C)(C)c1ccc2cccc(O)c2c1 + methane, C ⇌ ethane, CC + CC(C)c1ccc2cccc(O)c2c1	exchange of groups with methane	17	10
CC(C)(C)c1ccc2cccc(O)c2c1 + chlorine, ClCl ⇌ CC(C)(CCl)c1ccc2cccc(O)c2c1 + hydrogen chloride, Cl	chlorination of a saturated carbon	-119	-117
CC(C)(C)c1ccc2cccc(O)c2c1 + methane, C ⇌ isobutane, CC(C)C + Cc1ccc2cccc(O)c2c1	exchange of groups with methane	14	2
CC(C)(C)c1ccc2cccc(O)c2c1 + chlorine, ClCl ⇌ CC(C)(C)c1ccc2ccc(Cl)c(O)c2c1 + hydrogen chloride, Cl	chlorination of the aromatic ring	-127	-124
CC(C)C(O)C(=O)OCN + methane, C ⇌ CC(O)C(=O)OCN + propane, CCC	exchange of groups with methane	14	7
CC(C)C(O)C(=O)OCN ⇌ CC(C)=CC(=O)OCN + water, O	loss of water	34	-16
CC(C)C(O)C(=O)OCN + chlorine, ClCl ⇌ CC(C)C(O)C(=O)OC(N)Cl + hydrogen chloride, Cl	chlorination of a saturated carbon	-126	-122
CC(C)C(O)C(=O)OCN + methane, C ⇌ isobutane, CC(C)C + NCOC(=O)CO	exchange of groups with methane	27	19
CC(C)C(O)C(=O)OCN + water, O ⇌ CC(C)C(O)C(=O)O + NCO	hydrolysis of the C(=O)-O bond	19	13
CC(C)C(O)C(=O)OCN ⇌ CC(C)C(=O)C(=O)OCN + hydrogen, [H][H]	loss of hydrogen from the alcohol	92	54
CC(C)C(O)C(=O)OCN + chlorine, ClCl ⇌ CC(CCl)C(O)C(=O)OCN + hydrogen chloride, Cl	chlorination of a saturated carbon	-122	-119
CC(=O)CN(C)C(=O)CC1CC1 + water, O ⇌ CN(CC(C)(O)O)C(=O)CC1CC1	hydration of the carbonyl group	-32	21
CC(=O)CN(C)C(=O)CC1CC1 + water, O ⇌ CNCC(C)=O + carboxymethylcyclopropane, O=C(O)CC1CC1	hydrolysis of the C(=O)-N bond	24	15
CC(=O)CN(C)C(=O)CC1CC1 + hydrogen, [H][H] ⇌ CC(=O)CN(C)C(=O)CC(C)C	opening of the three-membered ring with hydrogen	-161	-127
CC(=O)CN(C)C(=O)CC1CC1 + hydroxylamine, NO ⇌ CC(CN(C)C(=O)CC1CC1)=NO + water, O	oxime formation	-45	-38
CC(=O)CN(C)C(=O)CC1CC1 + hydrogen, [H][H] ⇌ CC(O)CN(C)C(=O)CC1CC1	hydrogenation of the C=O bond	-65	-25
CC(=O)CN(C)C(=O)CC1CC1 + methane, C ⇌ ethane, CC + CN(CC=O)C(=O)CC1CC1	exchange of groups with methane	46	45
CC(=O)CN(C)C(=O)CC1CC1 + hydrogen cyanide, C#N ⇌ CN(CC(C)(O)C#N)C(=O)CC1CC1	addition of hydrogen cyanide to the carbonyl group	-61	-5
CC(=O)CN(C)C(=O)CC1CC1 + methanol, CO ⇌ COC(C)(O)CN(C)C(=O)CC1CC1	addition of methanol to the carbonyl group	-53	10
NCC(N)C(=O)NCC1CC1 + water, O ⇌ NCC(N)C(=O)O + aminomethylcyclopropane, NCC1CC1	hydrolysis of the C(=O)-N bond	36	30
NCC(N)C(=O)NCC1CC1 + methane, C ⇌ methylcyclopropane, CC1CC1 + CNC(=O)C(N)CN	exchange of groups with methane	21	9
NCC(N)C(=O)NCC1CC1 + hydrogen, [H][H] ⇌ CC(C)CNC(=O)C(N)CN	opening of the three-membered ring with hydrogen	-160	-126
NCC(N)C(=O)NCC1CC1 + hydrogen, [H][H] ⇌ CCCCNC(=O)C(N)CN	opening of the three-membered ring with hydrogen	-144	-113
NCC(N)C(=O)NCC1CC1 + chlorine, ClCl ⇌ NCC(N)C(=O)NCC1(Cl)CC1 + hydrogen chloride, Cl	chlorination of a saturated carbon	-121	-119
NCC(N)C(=O)NCC1CC1 + methane, C ⇌ CC(N)CN + O=CNCC1CC1	exchange of groups with methane	49	38
NCC(N)C(=O)NCC1CC1 + chlorine, ClCl ⇌ NCC(N)C(=O)NC(Cl)C1CC1 + hydrogen chloride, Cl	chlorination of a saturated carbon	-133	-130
CC#CC(C)(C)C + hydrogen, [H][H] ⇌ CC=CC(C)(C)C	hydrogenation of the C#C bond to C=C	-160	-121
CC#CC(C)(C)C + methane, C ⇌ ethane, CC + CC#CC(C)C	exchange of groups with methane	21	13
CC#CC(C)(C)C + chlorine, ClCl ⇌ CC#CC(C)(C)CCl + hydrogen chloride, Cl	chlorination of a saturated carbon	-119	-120
CC#CC(C)(C)C + chlorine, ClCl ⇌ CC(C)(C)C#CCCl + hydrogen chloride, Cl	chlorination of a saturated carbon	-103	-102
CC#CC(C)(C)C + methane, C ⇌ propyne, C#CC + neopentane, CC(C)(C)C	exchange of groups with methane	21	24
CC(CCC(=O)O)C(N)=O + methanol, CO ⇌ COC(=O)CCC(C)C(N)=O + water, O	esterification with methanol	-22	-16
CC(CCC(=O)O)C(N)=O + methylamine, CN ⇌ CNC(=O)CCC(C)C(N)=O + water, O	condensation of the acid with methylamine	-30	-27
CC(CCC(=O)O)C(N)=O + chlorine, ClCl ⇌ CC(C(N)=O)C(Cl)CC(=O)O + hydrogen chloride, Cl	chlorination of a saturated carbon	-112	-112
CC(CCC(=O)O)C(N)=O + water, O ⇌ CC(CCC(=O)O)C(=O)O + ammonia, N	hydrolysis of the C(=O)-N bond	9	7
CC(CCC(=O)O)C(N)=O ⇌ CCC(C)C(N)=O + carbon dioxide, O=C=O	loss of carbon dioxide	-19	-70
CC(CCC(=O)O)C(N)=O + methane, C ⇌ acetamide, CC(N)=O + CCCCC(=O)O	exchange of groups with methane	25	6
CC(CCC(=O)O)C(N)=O + chlorine, ClCl ⇌ CC(Cl)(CCC(=O)O)C(N)=O + hydrogen chloride, Cl	chlorination of a saturated carbon	-126	-126
OCCC1CCCS1 ⇌ C=CC1CCCS1 + water, O	loss of water	35	-12
OCCC1CCCS1 + chlorine, ClCl ⇌ OCCC1(Cl)CCCS1 + hydrogen chloride, Cl	chlorination of a saturated carbon	-130	-124
OCCC1CCCS1 + chlorine, ClCl ⇌ OC(Cl)CC1CCCS1 + hydrogen chloride, Cl	chlorination of a saturated carbon	-146	-143
OCCC1CCCS1 ⇌ O=CCC1CCCS1 + hydrogen, [H][H]	loss of hydrogen from the alcohol	71	34
OCCC1CCCS1 + methane, C ⇌ CC1CCCS1 + ethanol, CCO	exchange of groups with methane	12	4
OCCC1CCCS1 + hydrogen peroxide, OO ⇌ O=S1CCCC1CCO + water, O	oxidation of the sulfur atom with hydrogen peroxide	-220	-209
OCCC1CCCS1 + methane, C ⇌ CCC1CCCS1 + methanol, CO	exchange of groups with methane	23	15
COC(=O)C1CCCC(NC(C)=O)N1 + chlorine, ClCl ⇌ COC(=O)C1(Cl)CCCC(NC(C)=O)N1 + hydrogen chloride, Cl	chlorination of a saturated carbon	-140	-136
COC(=O)C1CCCC(NC(C)=O)N1 + water, O ⇌ CC(=O)NC1CCCC(C(=O)O)N1 + methanol, CO	hydrolysis of the C(=O)-O bond	23	18
COC(=O)C1CCCC(NC(C)=O)N1 + water, O ⇌ acetic acid, CC(=O)O + COC(=O)C1CCCC(N)N1	hydrolysis of the C(=O)-N bond	20	15
COC(=O)C1CCCC(NC(C)=O)N1 + methane, C ⇌ ethane, CC + COC(=O)C1CCCC(NC=O)N1	exchange of groups with methane	38	38
COC(=O)C1CCCC(NC(C)=O)N1 + chlorine, ClCl ⇌ COC(=O)C1NC(NC(C)=O)CCC1Cl + hydrogen chloride, Cl	chlorination of a saturated carbon	-126	-122
CCC(Br)c1ccc(F)cc1 + chlorine, ClCl ⇌ CCC(Br)c1ccc(F)cc1Cl + hydrogen chloride, Cl	chlorination of the aromatic ring	-117	-114
CCC(Br)c1ccc(F)cc1 ⇌ CC=Cc1ccc(F)cc1 + hydrogen bromide, Br	loss of hydrogen bromide	60	13
CCC(Br)c1ccc(F)cc1 + nitric acid, O[N+](=O)[O-] ⇌ CCC(Br)c1ccc(F)c([N+](=O)[O-])c1 + water, O	nitration of the aromatic ring with nitric acid	-96	-89
CCC(Br)c1ccc(F)cc1 + chlorine, ClCl ⇌ Fc1ccc(C(Br)CCCl)cc1 + hydrogen chloride, Cl	chlorination of a saturated carbon	-120	-116
CCC(Br)c1ccc(F)cc1 + methane, C ⇌ propane, CCC + Fc1ccc(CBr)cc1	exchange of groups with methane	23	15
CCC(Br)c1ccc(F)cc1 + chlorine, ClCl ⇌ CC(Cl)C(Br)c1ccc(F)cc1 + hydrogen chloride, Cl	chlorination of a saturated carbon	-124	-121
CCC(Br)c1ccc(F)cc1 + nitric acid, O[N+](=O)[O-] ⇌ CCC(Br)c1ccc(F)cc1[N+](=O)[O-] + water, O	nitration of the aromatic ring with nitric acid	-107	-100
CCC(Br)c1ccc(F)cc1 + chlorine, ClCl ⇌ CCC(Br)c1ccc(F)c(Cl)c1 + hydrogen chloride, Cl	chlorination of the aromatic ring	-111	-108